Proton affinities (computed, isolated molecules, 298.15 K, machine-learned potential, ±1.9 kJ/mol)

C=CC(O)OC(C)=O:

{"ion_formed": "C=CC(O)OC(C)=[OH+]", "atom": "O", "proton_affinity_kj_per_mol": 836.1}

C=CC(O)P(C)C:

{"ion_formed": "C=CC(O)[PH+](C)C", "atom": "P", "proton_affinity_kj_per_mol": 951.8}
{"ion_formed": "C=CC([OH2+])P(C)C", "atom": "O", "proton_affinity_kj_per_mol": 808.2}